Calculated vibrations of O[C@H]1CN(Cc2ccccc2)CCO1, C11H15NO2 (gas phase, harmonic)

Frequencies (harmonic, cm-1): 34, 50, 58, 140, 179, 223, 277, 298, 347, 375, 411, 424, 450, 503, 526, 550, 587, 614, 628, 711, 745, 772, 824, 838, 862, 878, 917, 932, 951, 990, 1002, 1008, 1019, 1037, 1048, 1058, 1093, 1102, 1138, 1157, 1170, 1174, 1192, 1196, 1238, 1244, 1247, 1292, 1309, 1326, 1342, 1360, 1369, 1385, 1396, 1420, 1431, 1456, 1487, 1488, 1499, 1509, 1512, 1534, 1635, 1655, 2943, 2948, 2962, 3033, 3057, 3077, 3103, 3118, 3123, 3171, 3177, 3188, 3197, 3208, 3753
Zero-point energy: 6.799 eV
Entropy at 298.15 K (vibrations below 60 cm^-1 counted as 60): 451.8 J/(mol K)
Rotational constants (GHz): 1.580, 0.380, 0.358